Vibrations (calculated, isolated molecules, harmonic)

C=Cc1cnc(OCc2nnn[nH]2)c(/C=N\O)c1, C10H10N6O2

Vibrational wavenumbers, cm⁻¹: 21, 32, 43, 58, 74, 127, 142, 155, 167, 190, 238, 261, 324, 353, 388, 414, 434, 458, 486, 524, 528, 601, 626, 660, 703, 708, 710, 747, 761, 792, 807, 846, 918, 931, 933, 940, 966, 989, 1003, 1006, 1014, 1045, 1067, 1076, 1087, 1116, 1154, 1227, 1248, 1278, 1294, 1312, 1331, 1340, 1349, 1364, 1393, 1412, 1437, 1468, 1476, 1484, 1505, 1585, 1617, 1643, 1685, 1689, 3089, 3154, 3161, 3165, 3169, 3211, 3248, 3264, 3625, 3839
Zero-point energy: 548.4 kJ/mol
Entropy at 298.15 K (vibrations below 60 cm^-1 counted as 60): 532.2 J/(mol K)
Rotational constants (GHz): 0.706, 0.242, 0.191

O=C(N[C@H](Cl)Cc1ccccc1)c1ccccc1, C15H14ClNO

Vibrational wavenumbers, cm⁻¹: 24, 26, 38, 55, 68, 91, 110, 171, 201, 219, 259, 328, 390, 406, 410, 415, 432, 457, 501, 519, 556, 623, 625, 630, 655, 694, 701, 716, 720, 770, 812, 820, 862, 864, 890, 939, 948, 950, 991, 996, 1004, 1009, 1014, 1017, 1021, 1048, 1051, 1096, 1103, 1118, 1172, 1175, 1176, 1201, 1204, 1229, 1237, 1268, 1281, 1330, 1335, 1354, 1356, 1366, 1380, 1481, 1482, 1488, 1523, 1534, 1550, 1631, 1631, 1653, 1654, 1750, 3054, 3118, 3157, 3165, 3175, 3183, 3187, 3191, 3198, 3200, 3208, 3209, 3216, 3618
Zero-point energy: 674.0 kJ/mol
Entropy at 298.15 K (vibrations below 60 cm^-1 counted as 60): 534.4 J/(mol K)
Rotational constants (GHz): 0.558, 0.246, 0.188

c1cnnc(COC2CCCCCC2)c1, C12H18N2O

Vibrational wavenumbers, cm⁻¹: 23, 32, 40, 74, 147, 180, 198, 251, 278, 294, 321, 372, 374, 398, 450, 457, 492, 511, 579, 636, 654, 746, 764, 796, 808, 835, 837, 860, 867, 914, 964, 975, 989, 1012, 1017, 1022, 1035, 1044, 1052, 1068, 1092, 1101, 1133, 1137, 1169, 1173, 1199, 1210, 1227, 1234, 1258, 1278, 1293, 1310, 1316, 1358, 1371, 1376, 1384, 1386, 1398, 1402, 1410, 1421, 1435, 1471, 1482, 1490, 1493, 1494, 1500, 1506, 1510, 1602, 1629, 2993, 3013, 3016, 3023, 3031, 3033, 3036, 3044, 3062, 3067, 3072, 3076, 3079, 3082, 3096, 3190, 3202, 3214
Zero-point energy: 759.3 kJ/mol
Entropy at 298.15 K (vibrations below 60 cm^-1 counted as 60): 483.8 J/(mol K)
Rotational constants (GHz): 1.458, 0.287, 0.266

CN(/C=C\c1cccs1)CF, C8H10FNS

Vibrational wavenumbers, cm⁻¹: 36, 65, 87, 123, 158, 191, 212, 249, 320, 408, 450, 516, 551, 571, 625, 664, 712, 733, 764, 794, 847, 863, 901, 916, 949, 958, 1047, 1068, 1081, 1098, 1155, 1190, 1232, 1237, 1282, 1319, 1368, 1373, 1415, 1433, 1461, 1479, 1497, 1515, 1522, 1559, 1695, 3013, 3081, 3098, 3128, 3137, 3154, 3177, 3207, 3225, 3250
Zero-point energy: 437.6 kJ/mol
Entropy at 298.15 K (vibrations below 60 cm^-1 counted as 60): 435.4 J/(mol K)
Rotational constants (GHz): 2.090, 0.552, 0.517

O=CCNS(=O)(=O)CBr, C3H6BrNO3S

Vibrational wavenumbers, cm⁻¹: 34, 65, 95, 139, 175, 226, 248, 293, 324, 426, 464, 532, 589, 679, 699, 742, 800, 848, 922, 975, 1099, 1122, 1175, 1184, 1236, 1261, 1325, 1397, 1407, 1430, 1452, 1492, 1783, 2981, 3039, 3078, 3111, 3196, 3517
Zero-point energy: 272.5 kJ/mol
Entropy at 298.15 K (vibrations below 60 cm^-1 counted as 60): 424.8 J/(mol K)
Rotational constants (GHz): 1.416, 0.617, 0.483

O=CCOCC(F)F, C4H6F2O2

Vibrational wavenumbers, cm⁻¹: 46, 82, 112, 193, 204, 278, 378, 440, 490, 580, 716, 779, 859, 906, 1011, 1099, 1118, 1148, 1161, 1210, 1292, 1326, 1347, 1392, 1405, 1413, 1452, 1469, 1499, 1797, 2921, 3014, 3072, 3084, 3112, 3137
Zero-point energy: 272.4 kJ/mol
Entropy at 298.15 K (vibrations below 60 cm^-1 counted as 60): 380.0 J/(mol K)
Rotational constants (GHz): 4.223, 1.069, 0.989